Computed electron affinities of radicals (gas phase, 298.15 K, ±2 kJ/mol):

radical	anion	electron affinity (kJ/mol)
[CH2]C(=O)OC1CCN(C)C1	[CH2-]C(=O)OC1CCN(C)C1	176